**Computed vibrations (isolated molecules, harmonic)**

**CC[C@]12C[C@H]1[C@H](/C=N\O)CN2, C8H14N2O**

Harmonic vibrations (cm^-1): 39, 70, 104, 144, 193, 211, 258, 304, 330, 379, 412, 436, 495, 542, 592, 664, 701, 751, 780, 834, 854, 895, 902, 919, 935, 948, 990, 1003, 1022, 1039, 1060, 1074, 1103, 1116, 1121, 1155, 1225, 1250, 1257, 1282, 1305, 1324, 1338, 1347, 1376, 1394, 1409, 1418, 1444, 1488, 1499, 1502, 1518, 1538, 1706, 3017, 3024, 3041, 3069, 3080, 3091, 3113, 3130, 3134, 3174, 3192, 3223, 3516, 3847
Zero-point energy: 136.7 kcal/mol
Entropy at 298.15 K (vibrations below 60 cm^-1 counted as 60): 427.9 J/(mol K)
Rotational constants (GHz): 1.669, 0.802, 0.720

**CC[C@]12C[C@H]1[C@@H](/C=N\O)CN2, C8H14N2O**

Harmonic vibrations (cm^-1): 31, 69, 100, 158, 167, 212, 239, 281, 316, 378, 419, 457, 505, 552, 581, 605, 686, 733, 780, 850, 870, 881, 906, 920, 932, 958, 981, 1020, 1036, 1042, 1046, 1080, 1113, 1117, 1140, 1147, 1218, 1254, 1282, 1286, 1306, 1335, 1338, 1358, 1372, 1402, 1410, 1419, 1443, 1488, 1499, 1502, 1518, 1537, 1706, 3001, 3025, 3041, 3069, 3081, 3111, 3112, 3132, 3133, 3169, 3180, 3222, 3515, 3847
Zero-point energy: 136.7 kcal/mol
Entropy at 298.15 K (vibrations below 60 cm^-1 counted as 60): 430.4 J/(mol K)
Rotational constants (GHz): 2.395, 0.617, 0.585

**OC/C(O)=C/C(F)F, C4H6F2O2**

Harmonic vibrations (cm^-1): 43, 76, 129, 173, 290, 319, 363, 449, 497, 554, 570, 599, 708, 809, 917, 985, 1052, 1074, 1089, 1158, 1198, 1208, 1318, 1371, 1379, 1384, 1411, 1459, 1501, 1773, 3064, 3118, 3138, 3213, 3757, 3831
Zero-point energy: 65.7 kcal/mol
Entropy at 298.15 K (vibrations below 60 cm^-1 counted as 60): 381.0 J/(mol K)
Rotational constants (GHz): 4.777, 0.899, 0.895

**OC/C(O)=C\C(F)F, C4H6F2O2**

Harmonic vibrations (cm^-1): 46, 104, 143, 152, 302, 346, 356, 465, 487, 539, 600, 635, 794, 805, 836, 965, 981, 1050, 1074, 1166, 1202, 1261, 1310, 1376, 1390, 1396, 1428, 1451, 1497, 1748, 3082, 3122, 3147, 3214, 3720, 3837
Zero-point energy: 65.8 kcal/mol
Entropy at 298.15 K (vibrations below 60 cm^-1 counted as 60): 376.6 J/(mol K)
Rotational constants (GHz): 3.260, 1.295, 1.137

**FC/C=C\OCCF, C5H8F2O**

Harmonic vibrations (cm^-1): 29, 48, 78, 116, 187, 295, 325, 368, 504, 543, 659, 758, 866, 936, 947, 977, 1008, 1037, 1104, 1131, 1155, 1189, 1259, 1284, 1290, 1340, 1389, 1406, 1436, 1455, 1494, 1504, 1522, 1725, 3040, 3061, 3066, 3115, 3126, 3132, 3179, 3213
Zero-point energy: 80.5 kcal/mol
Entropy at 298.15 K (vibrations below 60 cm^-1 counted as 60): 395.2 J/(mol K)
Rotational constants (GHz): 3.931, 0.883, 0.834

**O=Cc1cnc2nnoc2n1, C5H2N4O2**

Harmonic vibrations (cm^-1): 82, 170, 190, 252, 336, 364, 423, 454, 538, 604, 637, 651, 706, 775, 807, 820, 949, 965, 1005, 1019, 1199, 1249, 1304, 1347, 1377, 1399, 1487, 1504, 1602, 1624, 1768, 2995, 3219
Zero-point energy: 48.3 kcal/mol
Entropy at 298.15 K (vibrations below 60 cm^-1 counted as 60): 368.4 J/(mol K)
Rotational constants (GHz): 3.659, 0.772, 0.637